## Proton affinities, computed (isolated molecules, 298.15 K, ±0.6 kcal/mol)

### CC(=O)c1ccnc(C(C)C)c1

ion formed: atom | proton affinity (kcal/mol)
- CC(=O)c1cc[nH+]c(C(C)C)c1: N | 225.2
- CC(=[OH+])c1ccnc(C(C)C)c1: O | 198.1

### NCC1CCOc2cccc(C(O)(F)F)c21

- [NH3+]CC1CCOc2cccc(C(O)(F)F)c21: N | 223.9

### CC(=O)NC1CN(F)CCO1

- CC(=[OH+])NC1CN(F)CCO1: O | 215.7

### COC1CC2CCSC21

- COC1CC2CC[SH+]C21: S | 208.9
- C[OH+]C1CC2CCSC21: O | 207.2

### CC(=O)NC1CCN(Cc2ccccc2)C(=O)C1

- CC(=O)NC1CCN(Cc2ccccc2)C(=[OH+])C1: O | 225.3
- CC(=[OH+])NC1CCN(Cc2ccccc2)C(=O)C1: O | 217.0

### CC(C)(C)c1cncc(Cc2ccccc2)c1

- CC(C)(C)c1c[nH+]cc(Cc2ccccc2)c1: N | 233.3

### COc1ccc(CC(=O)OOC(C)=O)cc1

- COc1ccc(CC(=[OH+])OOC(C)=O)cc1: O | 200.6
- COc1ccc(CC(=O)OOC(C)=[OH+])cc1: O | 199.0
- C[OH+]c1ccc(CC(=O)OOC(C)=O)cc1: O | 189.5

### CSc1ccc2cc(S(C)(=O)=O)oc2c1

- CSc1ccc2cc(S(C)(=O)=[OH+])oc2c1: O | 197.8
- C[SH+]c1ccc2cc(S(C)(=O)=O)oc2c1: S | 197.3